Calculated vibrations (gas phase, harmonic):

**C[C@H]1CS[C@H](F)[C@](N)(O[C@@H]2COCO2)[C@H]1CO, C10H18FNO4S**

Vibrational wavenumbers, cm⁻¹: 33, 47, 59, 107, 124, 130, 154, 177, 204, 224, 236, 250, 269, 288, 303, 310, 322, 345, 367, 397, 437, 474, 489, 507, 542, 603, 646, 647, 724, 739, 761, 765, 826, 850, 861, 878, 925, 959, 963, 977, 1000, 1007, 1017, 1045, 1052, 1062, 1079, 1095, 1107, 1128, 1130, 1134, 1150, 1203, 1206, 1231, 1240, 1264, 1271, 1285, 1305, 1324, 1339, 1353, 1359, 1360, 1372, 1377, 1393, 1414, 1421, 1430, 1439, 1467, 1472, 1505, 1515, 1516, 1525, 1547, 1681, 2991, 2994, 3007, 3042, 3051, 3052, 3058, 3069, 3078, 3107, 3112, 3129, 3146, 3149, 3154, 3521, 3606, 3790
Zero-point energy: 7.984 eV
Entropy at 298.15 K (vibrations below 60 cm^-1 counted as 60): 542.1 J/(mol K)
Rotational constants (GHz): 0.707, 0.314, 0.265

**C[C@H]1CS[C@@H](F)[C@](N)(O[C@H]2COCO2)[C@H]1CO, C10H18FNO4S**

Vibrational wavenumbers, cm⁻¹: 9, 51, 63, 75, 98, 114, 161, 186, 203, 213, 240, 252, 265, 274, 289, 305, 322, 326, 365, 406, 414, 445, 458, 478, 520, 567, 607, 698, 743, 757, 765, 774, 833, 841, 877, 897, 923, 957, 969, 985, 995, 1003, 1011, 1028, 1046, 1066, 1081, 1084, 1092, 1130, 1137, 1150, 1176, 1180, 1202, 1210, 1234, 1248, 1264, 1266, 1296, 1327, 1340, 1349, 1354, 1376, 1381, 1387, 1394, 1402, 1412, 1420, 1432, 1433, 1481, 1502, 1514, 1518, 1523, 1549, 1681, 3006, 3014, 3033, 3047, 3059, 3066, 3076, 3101, 3108, 3110, 3115, 3130, 3146, 3149, 3155, 3503, 3592, 3834
Zero-point energy: 7.975 eV
Entropy at 298.15 K (vibrations below 60 cm^-1 counted as 60): 550.0 J/(mol K)
Rotational constants (GHz): 0.630, 0.313, 0.297

**C[C@H]1CS[C@@H](F)[C@](N)(O[C@@H]2COCO2)[C@@H]1CO, C10H18FNO4S**

Vibrational wavenumbers, cm⁻¹: 32, 58, 75, 86, 94, 155, 162, 182, 197, 209, 245, 266, 286, 291, 311, 324, 344, 373, 380, 408, 422, 442, 473, 504, 574, 612, 676, 721, 732, 748, 765, 772, 838, 861, 888, 898, 911, 949, 967, 979, 998, 1008, 1026, 1035, 1046, 1086, 1094, 1101, 1108, 1130, 1134, 1158, 1168, 1195, 1201, 1205, 1240, 1262, 1269, 1278, 1301, 1323, 1326, 1332, 1346, 1359, 1371, 1390, 1394, 1404, 1415, 1422, 1433, 1462, 1473, 1500, 1507, 1516, 1521, 1546, 1677, 2985, 3018, 3026, 3033, 3040, 3051, 3054, 3081, 3102, 3109, 3114, 3133, 3142, 3151, 3162, 3517, 3615, 3679
Zero-point energy: 7.996 eV
Entropy at 298.15 K (vibrations below 60 cm^-1 counted as 60): 539.7 J/(mol K)
Rotational constants (GHz): 0.614, 0.328, 0.291

**OCCN1C[C@H]2CC[C@H]2[C@@H]1Oc1cnncn1, C11H16N4O2**

Vibrational wavenumbers, cm⁻¹: 27, 47, 52, 68, 81, 115, 160, 174, 179, 227, 289, 303, 341, 383, 386, 436, 468, 520, 554, 566, 618, 640, 664, 710, 742, 772, 799, 846, 861, 885, 896, 908, 919, 924, 952, 971, 983, 987, 991, 1000, 1032, 1056, 1068, 1086, 1105, 1127, 1158, 1166, 1199, 1210, 1219, 1223, 1236, 1258, 1264, 1279, 1281, 1284, 1300, 1320, 1328, 1339, 1351, 1366, 1369, 1391, 1411, 1423, 1447, 1470, 1476, 1497, 1500, 1520, 1530, 1584, 1606, 2989, 3002, 3009, 3064, 3070, 3081, 3087, 3102, 3111, 3119, 3121, 3129, 3139, 3202, 3204, 3770
Zero-point energy: 7.509 eV
Entropy at 298.15 K (vibrations below 60 cm^-1 counted as 60): 516.1 J/(mol K)
Rotational constants (GHz): 0.737, 0.313, 0.269

**OCCN1C[C@H]2CC[C@@H]2[C@H]1Oc1cnncn1, C11H16N4O2**

Vibrational wavenumbers, cm⁻¹: 31, 43, 54, 71, 89, 152, 162, 187, 227, 258, 281, 291, 325, 368, 383, 403, 468, 481, 517, 560, 579, 618, 640, 663, 697, 798, 818, 830, 840, 892, 909, 916, 921, 938, 958, 973, 986, 988, 1015, 1026, 1055, 1057, 1083, 1102, 1124, 1141, 1157, 1169, 1196, 1209, 1211, 1226, 1236, 1250, 1257, 1266, 1279, 1281, 1311, 1316, 1327, 1348, 1359, 1386, 1402, 1406, 1418, 1435, 1447, 1470, 1490, 1494, 1506, 1519, 1524, 1587, 1608, 2944, 3004, 3007, 3021, 3036, 3047, 3072, 3080, 3090, 3102, 3109, 3139, 3151, 3202, 3205, 3786
Zero-point energy: 7.501 eV
Entropy at 298.15 K (vibrations below 60 cm^-1 counted as 60): 512.4 J/(mol K)
Rotational constants (GHz): 0.627, 0.377, 0.255

**COC(=O)COC(=O)[C@H](N)N(C)C, C7H14N2O4**

Vibrational wavenumbers, cm⁻¹: 32, 53, 59, 92, 110, 145, 162, 167, 228, 245, 250, 256, 281, 318, 338, 346, 360, 388, 418, 480, 574, 580, 694, 732, 776, 808, 891, 916, 919, 1017, 1038, 1057, 1073, 1094, 1129, 1146, 1186, 1196, 1204, 1216, 1224, 1260, 1279, 1307, 1311, 1405, 1415, 1434, 1448, 1470, 1474, 1482, 1489, 1498, 1505, 1509, 1516, 1531, 1645, 1797, 1819, 2997, 3001, 3069, 3078, 3080, 3088, 3093, 3118, 3129, 3153, 3154, 3186, 3512, 3605
Zero-point energy: 6.140 eV
Entropy at 298.15 K (vibrations below 60 cm^-1 counted as 60): 504.1 J/(mol K)
Rotational constants (GHz): 1.461, 0.471, 0.431